## Bond dissociation enthalpies (calculated, gas phase, 298.15 K, ±0.5 kcal/mol)

### C=C(C#N)C1CC1

{"bond": "C-C", "radicals_formed": "C=[C]C1CC1 + [C]#N", "bond_dissociation_enthalpy_kcal_per_mol": 128.1}
{"bond": "C-C", "radicals_formed": "C=[C]C#N + [CH]1CC1", "bond_dissociation_enthalpy_kcal_per_mol": 106.2}
{"bond": "C-H", "radicals_formed": "[CH]=C(C#N)C1CC1 + hydrogen atom, [H]", "bond_dissociation_enthalpy_kcal_per_mol": 112.1}
{"bond": "C-H", "radicals_formed": "C=C(C#N)[C]1CC1 + hydrogen atom, [H]", "bond_dissociation_enthalpy_kcal_per_mol": 96.1}
{"bond": "C-H", "radicals_formed": "C=C(C#N)C1[CH]C1 + hydrogen atom, [H]", "bond_dissociation_enthalpy_kcal_per_mol": 108.7}

### C=C(C(C)=O)C1CC1

{"bond": "C-C", "radicals_formed": "C=[C]C1CC1 + acetyl radical, C[C]=O", "bond_dissociation_enthalpy_kcal_per_mol": 91.8}
{"bond": "C-C", "radicals_formed": "C=C([C]=O)C1CC1 + methyl radical, [CH3]", "bond_dissociation_enthalpy_kcal_per_mol": 83.7}
{"bond": "C-C", "radicals_formed": "C=[C]C(C)=O + [CH]1CC1", "bond_dissociation_enthalpy_kcal_per_mol": 108.3}
{"bond": "C-H", "radicals_formed": "[CH]=C(C(C)=O)C1CC1 + hydrogen atom, [H]", "bond_dissociation_enthalpy_kcal_per_mol": 110.9}
{"bond": "C-H", "radicals_formed": "[CH2]C(=O)C(=C)C1CC1 + hydrogen atom, [H]", "bond_dissociation_enthalpy_kcal_per_mol": 96.8}
{"bond": "C-H", "radicals_formed": "C=C([C]1CC1)C(C)=O + hydrogen atom, [H]", "bond_dissociation_enthalpy_kcal_per_mol": 95.5}
{"bond": "C-H", "radicals_formed": "C=C(C(C)=O)C1[CH]C1 + hydrogen atom, [H]", "bond_dissociation_enthalpy_kcal_per_mol": 108.3}

### C=C(C)C(=C)C1CC1

{"bond": "C-C", "radicals_formed": "C=[C]C(=C)C1CC1 + methyl radical, [CH3]", "bond_dissociation_enthalpy_kcal_per_mol": 92.0}
{"bond": "C-C", "radicals_formed": "C=[C]C + C=[C]C1CC1", "bond_dissociation_enthalpy_kcal_per_mol": 108.7}
{"bond": "C-C", "radicals_formed": "C=[C]C(=C)C + [CH]1CC1", "bond_dissociation_enthalpy_kcal_per_mol": 101.5}
{"bond": "C-H", "radicals_formed": "[CH]=C(C)C(=C)C1CC1 + hydrogen atom, [H]", "bond_dissociation_enthalpy_kcal_per_mol": 112.3}
{"bond": "C-H", "radicals_formed": "[CH2]C(=C)C(=C)C1CC1 + hydrogen atom, [H]", "bond_dissociation_enthalpy_kcal_per_mol": 91.1}
{"bond": "C-H", "radicals_formed": "[CH]=C(C(=C)C)C1CC1 + hydrogen atom, [H]", "bond_dissociation_enthalpy_kcal_per_mol": 111.6}
{"bond": "C-H", "radicals_formed": "C=C(C)C(=C)[C]1CC1 + hydrogen atom, [H]", "bond_dissociation_enthalpy_kcal_per_mol": 97.6}
{"bond": "C-H", "radicals_formed": "C=C(C)C(=C)C1[CH]C1 + hydrogen atom, [H]", "bond_dissociation_enthalpy_kcal_per_mol": 108.6}

### C=C(C)C(=C[Si](C)(C)C)C1CC1

{"bond": "C-C", "radicals_formed": "C=[C]C(=C[Si](C)(C)C)C1CC1 + methyl radical, [CH3]", "bond_dissociation_enthalpy_kcal_per_mol": 87.7}
{"bond": "C-C", "radicals_formed": "C=[C]C + C[Si](C)(C)C=[C]C1CC1", "bond_dissociation_enthalpy_kcal_per_mol": 103.5}
{"bond": "C-Si", "radicals_formed": "[CH]=C(C(=C)C)C1CC1 + C[Si](C)C", "bond_dissociation_enthalpy_kcal_per_mol": 99.6}
{"bond": "C-Si", "radicals_formed": "C=C(C)C(=C[Si](C)C)C1CC1 + methyl radical, [CH3]", "bond_dissociation_enthalpy_kcal_per_mol": 88.9}
{"bond": "C-C", "radicals_formed": "C=C(C)[C]=C[Si](C)(C)C + [CH]1CC1", "bond_dissociation_enthalpy_kcal_per_mol": 95.0}
{"bond": "C-H", "radicals_formed": "[CH]=C(C)C(=C[Si](C)(C)C)C1CC1 + hydrogen atom, [H]", "bond_dissociation_enthalpy_kcal_per_mol": 111.6}
{"bond": "C-H", "radicals_formed": "[CH2]C(=C)C(=C[Si](C)(C)C)C1CC1 + hydrogen atom, [H]", "bond_dissociation_enthalpy_kcal_per_mol": 89.2}
{"bond": "C-H", "radicals_formed": "C=C(C)C(=[C][Si](C)(C)C)C1CC1 + hydrogen atom, [H]", "bond_dissociation_enthalpy_kcal_per_mol": 99.0}
{"bond": "C-H", "radicals_formed": "[CH2][Si](C)(C)C=C(C(=C)C)C1CC1 + hydrogen atom, [H]", "bond_dissociation_enthalpy_kcal_per_mol": 100.6}
{"bond": "C-H", "radicals_formed": "C=C(C)C(=C[Si](C)(C)C)[C]1CC1 + hydrogen atom, [H]", "bond_dissociation_enthalpy_kcal_per_mol": 94.7}
{"bond": "C-H", "radicals_formed": "C=C(C)C(=C[Si](C)(C)C)C1[CH]C1 + hydrogen atom, [H]", "bond_dissociation_enthalpy_kcal_per_mol": 107.6}

### C=C(C)C(=Cc1ccc(N)cc1)C1CC1

{"bond": "C-C", "radicals_formed": "C=[C]C(=Cc1ccc(N)cc1)C1CC1 + methyl radical, [CH3]", "bond_dissociation_enthalpy_kcal_per_mol": 86.4}
{"bond": "C-C", "radicals_formed": "C=[C]C + Nc1ccc(C=[C]C2CC2)cc1", "bond_dissociation_enthalpy_kcal_per_mol": 106.7}
{"bond": "C-C", "radicals_formed": "[CH]=C(C(=C)C)C1CC1 + Nc1cc[c]cc1", "bond_dissociation_enthalpy_kcal_per_mol": 116.3}
{"bond": "C-N", "radicals_formed": "C=C(C)C(=Cc1cc[c]cc1)C1CC1 + amino radical, [NH2]", "bond_dissociation_enthalpy_kcal_per_mol": 104.4}
{"bond": "C-C", "radicals_formed": "C=C(C)[C]=Cc1ccc(N)cc1 + [CH]1CC1", "bond_dissociation_enthalpy_kcal_per_mol": 99.6}
{"bond": "C-H", "radicals_formed": "[CH]=C(C)C(=Cc1ccc(N)cc1)C1CC1 + hydrogen atom, [H]", "bond_dissociation_enthalpy_kcal_per_mol": 112.2}
{"bond": "C-H", "radicals_formed": "[CH2]C(=C)C(=Cc1ccc(N)cc1)C1CC1 + hydrogen atom, [H]", "bond_dissociation_enthalpy_kcal_per_mol": 90.4}
{"bond": "C-H", "radicals_formed": "C=C(C)C(=[C]c1ccc(N)cc1)C1CC1 + hydrogen atom, [H]", "bond_dissociation_enthalpy_kcal_per_mol": 100.8}
{"bond": "C-H", "radicals_formed": "C=C(C)C(=Cc1[c]cc(N)cc1)C1CC1 + hydrogen atom, [H]", "bond_dissociation_enthalpy_kcal_per_mol": 112.6}
{"bond": "C-H", "radicals_formed": "C=C(C)C(=Cc1c[c]c(N)cc1)C1CC1 + hydrogen atom, [H]", "bond_dissociation_enthalpy_kcal_per_mol": 113.1}
{"bond": "N-H", "radicals_formed": "C=C(C)C(=Cc1ccc([NH])cc1)C1CC1 + hydrogen atom, [H]", "bond_dissociation_enthalpy_kcal_per_mol": 88.6}
{"bond": "C-H", "radicals_formed": "C=C(C)C(=Cc1ccc(N)cc1)[C]1CC1 + hydrogen atom, [H]", "bond_dissociation_enthalpy_kcal_per_mol": 94.5}
{"bond": "C-H", "radicals_formed": "C=C(C)C(=Cc1ccc(N)cc1)C1[CH]C1 + hydrogen atom, [H]", "bond_dissociation_enthalpy_kcal_per_mol": 108.4}

### C=C(C)C=C(C(=C)C)C1CC1

{"bond": "C-C", "radicals_formed": "C=[C]C=C(C(=C)C)C1CC1 + methyl radical, [CH3]", "bond_dissociation_enthalpy_kcal_per_mol": 83.1}
{"bond": "C-C", "radicals_formed": "C=[C]C + [CH]=C(C(=C)C)C1CC1", "bond_dissociation_enthalpy_kcal_per_mol": 109.4}
{"bond": "C-C", "radicals_formed": "C=C(C)C=[C]C1CC1 + C=[C]C", "bond_dissociation_enthalpy_kcal_per_mol": 104.1}
{"bond": "C-C", "radicals_formed": "C=[C]C(=CC(=C)C)C1CC1 + methyl radical, [CH3]", "bond_dissociation_enthalpy_kcal_per_mol": 84.6}
{"bond": "C-C", "radicals_formed": "C=C(C)[C]=CC(=C)C + [CH]1CC1", "bond_dissociation_enthalpy_kcal_per_mol": 102.8}
{"bond": "C-H", "radicals_formed": "[CH]=C(C)C=C(C(=C)C)C1CC1 + hydrogen atom, [H]", "bond_dissociation_enthalpy_kcal_per_mol": 111.9}
{"bond": "C-H", "radicals_formed": "[CH2]C(=C)C=C(C(=C)C)C1CC1 + hydrogen atom, [H]", "bond_dissociation_enthalpy_kcal_per_mol": 88.4}
{"bond": "C-H", "radicals_formed": "C=C(C)[C]=C(C(=C)C)C1CC1 + hydrogen atom, [H]", "bond_dissociation_enthalpy_kcal_per_mol": 98.0}
{"bond": "C-H", "radicals_formed": "[CH]=C(C)C(=CC(=C)C)C1CC1 + hydrogen atom, [H]", "bond_dissociation_enthalpy_kcal_per_mol": 112.1}
{"bond": "C-H", "radicals_formed": "[CH2]C(=C)C(=CC(=C)C)C1CC1 + hydrogen atom, [H]", "bond_dissociation_enthalpy_kcal_per_mol": 89.8}
{"bond": "C-H", "radicals_formed": "C=C(C)C=C([C]1CC1)C(=C)C + hydrogen atom, [H]", "bond_dissociation_enthalpy_kcal_per_mol": 92.4}
{"bond": "C-H", "radicals_formed": "C=C(C)C=C(C(=C)C)C1[CH]C1 + hydrogen atom, [H]", "bond_dissociation_enthalpy_kcal_per_mol": 109.5}

### C=C(C)C=C(CC#N)C1CC1

{"bond": "C-C", "radicals_formed": "C=[C]C=C(CC#N)C1CC1 + methyl radical, [CH3]", "bond_dissociation_enthalpy_kcal_per_mol": 88.8}
{"bond": "C-C", "radicals_formed": "C=[C]C + [CH]=C(CC#N)C1CC1", "bond_dissociation_enthalpy_kcal_per_mol": 111.8}
{"bond": "C-C", "radicals_formed": "C=C(C)C=[C]C1CC1 + [CH2]C#N", "bond_dissociation_enthalpy_kcal_per_mol": 87.9}
{"bond": "C-C", "radicals_formed": "[CH2]C(=CC(=C)C)C1CC1 + [C]#N", "bond_dissociation_enthalpy_kcal_per_mol": 103.2}
{"bond": "C-C", "radicals_formed": "C=C(C)C=[C]CC#N + [CH]1CC1", "bond_dissociation_enthalpy_kcal_per_mol": 107.6}
{"bond": "C-H", "radicals_formed": "[CH]=C(C)C=C(CC#N)C1CC1 + hydrogen atom, [H]", "bond_dissociation_enthalpy_kcal_per_mol": 112.2}
{"bond": "C-H", "radicals_formed": "[CH2]C(=C)C=C(CC#N)C1CC1 + hydrogen atom, [H]", "bond_dissociation_enthalpy_kcal_per_mol": 88.9}
{"bond": "C-H", "radicals_formed": "C=C(C)[C]=C(CC#N)C1CC1 + hydrogen atom, [H]", "bond_dissociation_enthalpy_kcal_per_mol": 100.8}
{"bond": "C-H", "radicals_formed": "C=C(C)C=C([CH]C#N)C1CC1 + hydrogen atom, [H]", "bond_dissociation_enthalpy_kcal_per_mol": 79.5}
{"bond": "C-H", "radicals_formed": "C=C(C)C=C(CC#N)[C]1CC1 + hydrogen atom, [H]", "bond_dissociation_enthalpy_kcal_per_mol": 91.8}
{"bond": "C-H", "radicals_formed": "C=C(C)C=C(CC#N)C1[CH]C1 + hydrogen atom, [H]", "bond_dissociation_enthalpy_kcal_per_mol": 108.5}

### C=C(C)C=C(Oc1ccccc1)C1CC1

{"bond": "C-C", "radicals_formed": "C=[C]C=C(Oc1ccccc1)C1CC1 + methyl radical, [CH3]", "bond_dissociation_enthalpy_kcal_per_mol": 92.0}
{"bond": "C-C", "radicals_formed": "C=[C]C + [CH]=C(Oc1ccccc1)C1CC1", "bond_dissociation_enthalpy_kcal_per_mol": 114.9}
{"bond": "C-O", "radicals_formed": "C=C(C)C=[C]C1CC1 + phenoxy radical, [O]c1ccccc1", "bond_dissociation_enthalpy_kcal_per_mol": 76.4}
{"bond": "C-O", "radicals_formed": "C=C(C)C=C([O])C1CC1 + phenyl radical, [c]1ccccc1", "bond_dissociation_enthalpy_kcal_per_mol": 66.2}
{"bond": "C-C", "radicals_formed": "C=C(C)C=[C]Oc1ccccc1 + [CH]1CC1", "bond_dissociation_enthalpy_kcal_per_mol": 109.7}
{"bond": "C-H", "radicals_formed": "[CH]=C(C)C=C(Oc1ccccc1)C1CC1 + hydrogen atom, [H]", "bond_dissociation_enthalpy_kcal_per_mol": 113.1}
{"bond": "C-H", "radicals_formed": "[CH2]C(=C)C=C(Oc1ccccc1)C1CC1 + hydrogen atom, [H]", "bond_dissociation_enthalpy_kcal_per_mol": 89.7}
{"bond": "C-H", "radicals_formed": "C=C(C)[C]=C(Oc1ccccc1)C1CC1 + hydrogen atom, [H]", "bond_dissociation_enthalpy_kcal_per_mol": 104.2}
{"bond": "C-H", "radicals_formed": "C=C(C)C=C(Oc1[c]cccc1)C1CC1 + hydrogen atom, [H]", "bond_dissociation_enthalpy_kcal_per_mol": 114.7}
{"bond": "C-H", "radicals_formed": "C=C(C)C=C(Oc1c[c]ccc1)C1CC1 + hydrogen atom, [H]", "bond_dissociation_enthalpy_kcal_per_mol": 112.6}
{"bond": "C-H", "radicals_formed": "C=C(C)C=C(Oc1cc[c]cc1)C1CC1 + hydrogen atom, [H]", "bond_dissociation_enthalpy_kcal_per_mol": 113.7}
{"bond": "C-H", "radicals_formed": "C=C(C)C=C(Oc1ccccc1)[C]1CC1 + hydrogen atom, [H]", "bond_dissociation_enthalpy_kcal_per_mol": 93.0}
{"bond": "C-H", "radicals_formed": "C=C(C)C=C(Oc1ccccc1)C1[CH]C1 + hydrogen atom, [H]", "bond_dissociation_enthalpy_kcal_per_mol": 108.8}